Proton affinities (computed, isolated molecules, 298.15 K, machine-learned potential, ±0.5 kcal/mol)

**Cc1cc(Cl)n[nH]1**

ion formed,atom,proton affinity (kcal/mol)
Cc1cc(Cl)[nH+][nH]1,N,213.0

**CS(=O)(=O)OCC1CO1**

ion formed,atom,proton affinity (kcal/mol)
CS(=O)(=O)OCC1C[OH+]1,O,202.9
CS(=O)(=[OH+])OCC1CO1,O,200.3

**OCc1ccc(S)cn1**

ion formed,atom,proton affinity (kcal/mol)
OCc1ccc(S)c[nH+]1,N,226.3
OCc1ccc([SH2+])cn1,S,184.6